Bond dissociation enthalpies, computed (isolated molecules, 298.15 K, some bonds left out, from a machine-learned potential, ±0.02 eV)

**CSC1(C(C)(C)P(C)C)CCCCC1N**

bond	radicals formed	bond dissociation enthalpy (eV)
C-H	[CH2]C(C)(P(C)C)C1(SC)CCCCC1N + hydrogen atom, [H]	4.274
C-H	CSC1(C(C)(C)P(C)C)CC[CH]CC1N + hydrogen atom, [H]	4.274
C-H	CSC1(C(C)(C)P(C)C)CCC[CH]C1N + hydrogen atom, [H]	4.218
C-H	CSC1(C(C)(C)P(C)C)C[CH]CCC1N + hydrogen atom, [H]	4.214
C-H	[CH2]P(C)C(C)(C)C1(SC)CCCCC1N + hydrogen atom, [H]	4.206
C-H	CSC1(C(C)(C)P(C)C)[CH]CCCC1N + hydrogen atom, [H]	4.183
N-H	CSC1(C(C)(C)P(C)C)CCCCC1[NH] + hydrogen atom, [H]	4.155
C-H	[CH2]SC1(C(C)(C)P(C)C)CCCCC1N + hydrogen atom, [H]	4.023
C-H	CSC1(C(C)(C)P(C)C)CCCC[C]1N + hydrogen atom, [H]	3.911
C-N	CSC1(C(C)(C)P(C)C)[CH]CCCC1 + amino radical, [NH2]	3.413
C-C	CSC1([C](C)P(C)C)CCCCC1N + methyl radical, [CH3]	3.131
C-P	C[P]C(C)(C)C1(SC)CCCCC1N + methyl radical, [CH3]	3.053
C-C	CS[C]1CCCCC1N + C[C](C)P(C)C	2.714
C-S	C[S] + CP(C)C(C)(C)[C]1CCCCC1N	2.605
C-P	CSC1([C](C)C)CCCCC1N + C[P]C	2.409

**C=Cc1cc(NC(C)=O)no1**

bond	radicals formed	bond dissociation enthalpy (eV)
C-C	vinyl radical, [CH]=C + CC(=O)Nc1c[c]on1	5.407
C-H	C=Cc1[c]c(NC(C)=O)no1 + hydrogen atom, [H]	5.299
C-N	C=Cc1c[c]no1 + CC([NH])=O	5.037
C-H	[CH]=Cc1cc(NC(C)=O)no1 + hydrogen atom, [H]	4.897
C-H	C=[C]c1cc(NC(C)=O)no1 + hydrogen atom, [H]	4.594
N-H	C=Cc1cc([N]C(C)=O)no1 + hydrogen atom, [H]	4.432
C-H	[CH2]C(=O)Nc1cc(C=C)on1 + hydrogen atom, [H]	4.254
C-C	C=Cc1cc(N[C]=O)no1 + methyl radical, [CH3]	3.887
C-N	C=Cc1cc([NH])no1 + acetyl radical, C[C]=O	3.760

**C=C(C)BCC(F)F**

bond	radicals formed	bond dissociation enthalpy (eV)
C-F	C=C(C)BC[CH]F + fluorine atom, [F]	5.139
C-B	C=[C]C + [BH]CC(F)F	4.938
C-H	[CH]=C(C)BCC(F)F + hydrogen atom, [H]	4.742
C-B	[BH]C(=C)C + [CH2]C(F)F	4.624
B-H	C=C(C)[B]CC(F)F + hydrogen atom, [H]	4.566
C-H	C=C(C)BC[C](F)F + hydrogen atom, [H]	4.390
C-H	C=C(C)B[CH]C(F)F + hydrogen atom, [H]	4.131
C-H	[CH2]C(=C)BCC(F)F + hydrogen atom, [H]	3.873
C-C	[CH2]BC(=C)C + F[CH]F	3.848
C-C	C=[C]BCC(F)F + methyl radical, [CH3]	3.788

**O=CC1CCN(S)CC1**

bond	radicals formed	bond dissociation enthalpy (eV)
C-H	O=CC1[CH]CN(S)CC1 + hydrogen atom, [H]	4.369
C-H	O=CC1C[CH]N(S)CC1 + hydrogen atom, [H]	4.062
C-H	O=[C]C1CCN(S)CC1 + hydrogen atom, [H]	3.875
C-H	O=C[C]1CCN(S)CC1 + hydrogen atom, [H]	3.778
C-C	formyl radical, [CH]=O + SN1CC[CH]CC1	3.583
S-H	O=CC1CCN([S])CC1 + hydrogen atom, [H]	3.071
N-S	O=CC1CC[N]CC1 + sulfanyl radical, [SH]	2.752

**N#Cc1cccc2ccc(S)cc12**

bond	radicals formed	bond dissociation enthalpy (eV)
C-C	[C]#N + Sc1ccc2ccc[c]c2c1	5.851
C-H	N#Cc1[c]ccc2ccc(S)cc12 + hydrogen atom, [H]	4.962
C-H	N#Cc1cccc2ccc(S)[c]c12 + hydrogen atom, [H]	4.959
C-H	N#Cc1c[c]cc2ccc(S)cc12 + hydrogen atom, [H]	4.934
C-H	N#Cc1cccc2[c]cc(S)cc12 + hydrogen atom, [H]	4.924
C-H	N#Cc1cccc2c[c]c(S)cc12 + hydrogen atom, [H]	4.924
C-H	N#Cc1cc[c]c2ccc(S)cc12 + hydrogen atom, [H]	4.918
C-S	N#Cc1cccc2cc[c]cc12 + sulfanyl radical, [SH]	3.836
S-H	N#Cc1cccc2ccc([S])cc12 + hydrogen atom, [H]	3.529

**CC(C)(C)COC(=O)C(O)CO**

bond	radicals formed	bond dissociation enthalpy (eV)
O-H	CC(C)(C)COC(=O)C([O])CO + hydrogen atom, [H]	4.837
O-H	CC(C)(C)COC(=O)C(O)C[O] + hydrogen atom, [H]	4.696
C-H	[CH2]C(C)(C)COC(=O)C(O)CO + hydrogen atom, [H]	4.472
C-O	CC(C)(C)C[O] + O=[C]C(O)CO	4.454
C-H	CC(C)(C)[CH]OC(=O)C(O)CO + hydrogen atom, [H]	4.327
C-O	[CH2]C(O)C(=O)OCC(C)(C)C + hydroxyl radical, [OH]	4.232
C-H	CC(C)(C)COC(=O)C(O)[CH]O + hydrogen atom, [H]	4.172
C-O	[CH2]C(C)(C)C + [O]C(=O)C(O)CO	4.125
C-O	CC(C)(C)COC(=O)[CH]CO + hydroxyl radical, [OH]	4.090
C-C	CC(C)(C)CO[C]=O + O[CH]CO	3.936
C-C	tert-butyl radical, C[C](C)C + [CH2]OC(=O)C(O)CO	3.870
C-C	methyl radical, [CH3] + C[C](C)COC(=O)C(O)CO	3.830
C-H	CC(C)(C)COC(=O)[C](O)CO + hydrogen atom, [H]	3.761
C-C	CC(C)(C)COC(=O)[CH]O + [CH2]O	3.274

**CC(=O)OCC(=O)N(C)CCO**

bond	radicals formed	bond dissociation enthalpy (eV)
O-H	CC(=O)OCC(=O)N(C)CC[O] + hydrogen atom, [H]	4.653
C-O	acetyl radical, C[C]=O + CN(CCO)C(=O)C[O]	4.397
C-H	[CH2]C(=O)OCC(=O)N(C)CCO + hydrogen atom, [H]	4.290
C-O	[CH2]CN(C)C(=O)COC(C)=O + hydroxyl radical, [OH]	4.250
C-C	methyl radical, [CH3] + CN(CCO)C(=O)CO[C]=O	4.232
C-H	CC(=O)OCC(=O)N(C)[CH]CO + hydrogen atom, [H]	4.178
C-H	CC(=O)O[CH]C(=O)N(C)CCO + hydrogen atom, [H]	4.175
C-H	CC(=O)OCC(=O)N(C)C[CH]O + hydrogen atom, [H]	4.071
C-H	[CH2]N(CCO)C(=O)COC(C)=O + hydrogen atom, [H]	4.052
C-N	C[N]C(=O)COC(C)=O + [CH2]CO	4.019
C-N	CC(=O)OC[C]=O + C[N]CCO	4.005
C-N	CC(=O)OCC(=O)[N]CCO + methyl radical, [CH3]	3.858
C-C	[CH2]OC(C)=O + CN([C]=O)CCO	3.729
C-O	CC([O])=O + [CH2]C(=O)N(C)CCO	3.691
C-C	[CH2]N(C)C(=O)COC(C)=O + [CH2]O	3.569

**CN(C)c1nccc(C(N)=O)n1**

bond	radicals formed	bond dissociation enthalpy (eV)
C-H	CN(C)c1nc[c]c(C(N)=O)n1 + hydrogen atom, [H]	5.116
N-H	CN(C)c1nccc(C([NH])=O)n1 + hydrogen atom, [H]	5.037
C-H	CN(C)c1n[c]cc(C(N)=O)n1 + hydrogen atom, [H]	4.611
C-N	CN(C)c1nccc([C]=O)n1 + amino radical, [NH2]	4.545
C-N	C[N]C + NC(=O)c1ccn[c]n1	4.476
C-C	CN(C)c1n[c]ccn1 + N[C]=O	4.216
C-H	[CH2]N(C)c1nccc(C(N)=O)n1 + hydrogen atom, [H]	3.955
C-N	methyl radical, [CH3] + C[N]c1nccc(C(N)=O)n1	3.564